Computed conformers (isolated molecules, atoms numbered as in the SMILES, hydrogens last, ±0.1 kcal/mol)

CO[C@@H]1O[C@@H]1C(=O)O:

{"conformer": "1", "shape": "C1-O2-C3-O4 -86°; O4-C5-C6-O7 176°; C5-C6-O8-H14 -2°; hydrogen bond O8-H···O4 2.06 Å", "energy_above_the_lowest_kcal_per_mol": 0.00}
{"conformer": "2", "shape": "C1-O2-C3-O4 161°; O4-C5-C6-O7 175°; C5-C6-O8-H14 -2°; hydrogen bond O8-H···O4 2.10 Å", "energy_above_the_lowest_kcal_per_mol": 0.89}
{"conformer": "3", "shape": "C1-O2-C3-O4 -81°; O4-C5-C6-O7 135°; C5-C6-O8-H14 -11°; hydrogen bond O8-H···O2 1.88 Å", "energy_above_the_lowest_kcal_per_mol": 0.90}
{"conformer": "4", "shape": "C1-O2-C3-O4 -78°; O4-C5-C6-O7 178°; C5-C6-O8-H14 -179°", "energy_above_the_lowest_kcal_per_mol": 1.26}
{"conformer": "5", "shape": "C1-O2-C3-O4 -76°; O4-C5-C6-O7 -1°; C5-C6-O8-H14 179°", "energy_above_the_lowest_kcal_per_mol": 1.47}

14
CO[C@@H]1O[C@@H]1C(=O)O conformer 1, 0.00 kcal/mol
C 0.9878 -0.0677 1.9537
O 0.7825 -0.3521 0.5730
C 0.3615 0.7366 -0.1216
O -1.0431 0.9959 -0.1347
C -0.4055 0.5257 -1.3416
C -0.7612 -0.8729 -1.7683
O -0.3473 -1.3400 -2.7902
O -1.5769 -1.5268 -0.9393
H 0.0493 0.2110 2.4329
H 1.3736 -0.9761 2.4018
H 1.7139 0.7379 2.0744
H 0.9640 1.6313 0.0034
H -0.3419 1.2373 -2.1528
H -1.7567 -0.9400 -0.1906

14
CO[C@@H]1O[C@@H]1C(=O)O conformer 2, 0.89 kcal/mol
C 1.4606 1.0903 0.6859
O 0.1925 0.5931 1.1029
C -0.7599 0.7682 0.1354
O -1.8801 -0.0481 0.2974
C -1.0291 -0.2989 -0.8433
C -0.2208 -1.5624 -0.7954
O 0.4456 -1.9113 -1.7297
O -0.2945 -2.2517 0.3436
H 1.4055 2.1589 0.4694
H 1.8139 0.5562 -0.1977
H 2.1427 0.9233 1.5114
H -0.9657 1.8033 -0.1249
H -1.4524 -0.0654 -1.8101
H -0.8582 -1.7555 0.9550

14
CO[C@@H]1O[C@@H]1C(=O)O conformer 3, 0.90 kcal/mol
C 1.5805 -1.3091 0.6892
O 0.2572 -0.7841 0.5676
C -0.0273 -0.4188 -0.7268
O 0.4576 0.8356 -1.1372
C -0.9689 0.6735 -0.9641
C -1.6240 1.4654 0.1397
O -2.6573 2.0401 -0.0620
O -1.0009 1.5047 1.3178
H 1.7054 -1.5991 1.7261
H 2.3155 -0.5514 0.4210
H 1.6978 -2.1824 0.0471
H 0.0918 -1.2177 -1.4521
H -1.5421 0.6933 -1.8805
H -0.2853 0.8500 1.3142

14
CO[C@@H]1O[C@@H]1C(=O)O conformer 4, 1.26 kcal/mol
C -0.3282 2.1644 0.4390
O -0.4442 0.7585 0.6238
C 0.7631 0.1365 0.5290
O 1.2874 -0.0868 -0.7674
C 0.8089 -1.2117 -0.0269
C -0.4549 -1.8819 -0.4626
O -0.8766 -2.8571 0.1019
O -1.0398 -1.3100 -1.5179
H -1.3174 2.5816 0.5920
H 0.3644 2.5917 1.1677
H 0.0169 2.3883 -0.5699
H 1.5047 0.4563 1.2560
H 1.5584 -1.9099 0.3222
H -1.8426 -1.8199 -1.6868

CO[C@@H]1O[C@H]1C(=O)O:

{"conformer": "1", "shape": "C1-O2-C3-O4 -81°; O4-C5-C6-O7 28°; C5-C6-O8-H14 -178°", "energy_above_the_lowest_kcal_per_mol": 0.00}
{"conformer": "2", "shape": "C1-O2-C3-O4 -83°; O4-C5-C6-O7 -175°; C5-C6-O8-H14 -6°; hydrogen bond O8-H···O4 2.01 Å", "energy_above_the_lowest_kcal_per_mol": 0.05}
{"conformer": "3", "shape": "C1-O2-C3-O4 -79°; O4-C5-C6-O7 -153°; C5-C6-O8-H14 179°", "energy_above_the_lowest_kcal_per_mol": 0.12}
{"conformer": "4", "shape": "C1-O2-C3-O4 166°; O4-C5-C6-O7 -176°; C5-C6-O8-H14 -7°; hydrogen bond O8-H···O4 2.03 Å", "energy_above_the_lowest_kcal_per_mol": 1.89}

14
CO[C@@H]1O[C@H]1C(=O)O conformer 1, 0.00 kcal/mol
C 2.2332 -0.3346 -1.3607
O 1.3115 0.5281 -0.7025
C 0.3342 -0.1750 -0.0652
O -0.7473 -0.6393 -0.8438
C -0.9808 0.4460 0.0601
C -1.8158 0.1128 1.2525
O -1.8925 -0.9710 1.7601
O -2.4540 1.2056 1.7097
H 3.0020 0.2991 -1.7884
H 1.7340 -0.8953 -2.1504
H 2.6855 -1.0286 -0.6494
H 0.6719 -0.8889 0.6812
H -1.1403 1.4112 -0.3995
H -2.9416 0.9299 2.4963

14
CO[C@@H]1O[C@H]1C(=O)O conformer 2, 0.05 kcal/mol
C -1.5894 0.0955 1.9072
O -0.2191 0.1027 1.5167
C -0.0699 0.1922 0.1723
O -0.1670 -1.0252 -0.5730
C 1.1234 -0.3964 -0.4206
C 1.7022 0.1816 -1.6797
O 2.7983 0.6590 -1.7279
O 0.8739 0.1365 -2.7322
H -2.0937 0.9976 1.5555
H -2.0936 -0.7862 1.5130
H -1.6011 0.0722 2.9907
H -0.5724 1.0314 -0.3022
H 1.8193 -0.8996 0.2353
H 0.0890 -0.3611 -2.4552

14
CO[C@@H]1O[C@H]1C(=O)O conformer 3, 0.12 kcal/mol
C -2.1225 -1.2287 -0.7941
O -1.0052 -1.2451 0.0878
C -0.2902 -0.0878 0.0122
O 0.5961 0.0572 -1.0779
C 1.1524 -0.1688 0.2248
C 1.9003 0.9524 0.8626
O 2.7723 0.7862 1.6730
O 1.4714 2.1593 0.4608
H -2.7687 -0.3742 -0.5817
H -1.7892 -1.1853 -1.8306
H -2.6698 -2.1485 -0.6212
H -0.8369 0.8193 0.2551
H 1.5914 -1.1433 0.3846
H 1.9987 2.8073 0.9447

14
CO[C@@H]1O[C@H]1C(=O)O conformer 4, 1.89 kcal/mol
C -1.6731 -1.4517 -0.6990
O -1.5204 -0.6015 0.4313
C -0.2159 -0.2362 0.6009
O -0.0304 0.8287 1.4847
C 0.2588 1.0591 0.0860
C 1.7056 1.2545 -0.2453
O 2.0834 1.5203 -1.3501
O 2.5392 1.0698 0.7881
H -2.7174 -1.7399 -0.7304
H -1.0522 -2.3447 -0.6025
H -1.4077 -0.9254 -1.6175
H 0.4820 -1.0645 0.7107
H -0.4467 1.6887 -0.4369
H 1.9949 0.9428 1.5799